# Conformers, calculated (gas phase, atoms numbered as in the SMILES, hydrogens last, machine-learned potential, ±0.1 kcal/mol)

## NC(=O)c1c(/C=C\c2nnc(C=O)[nH]2)ccc(N)c1N

conformer: shape, energy above the lowest (kcal/mol)
1: H21-N1-C2-O3 11°; N1-C2-C4-C5 45°; C4-C5-C6-C7 54°; C6-C7-C8-N9 -171°; N10-C11-C12-O13 -179°; hydrogen bond N20-H···O3 1.97 Å, 0.00
2: H21-N1-C2-O3 -5°; N1-C2-C4-C5 46°; C4-C5-C6-C7 -118°; C6-C7-C8-N9 47°; N10-C11-C12-O13 180°; hydrogen bond N1-H···N9 2.11 Å; hydrogen bond N20-H···O3 2.04 Å, 0.70
3: H21-N1-C2-O3 -6°; N1-C2-C4-C5 -123°; C4-C5-C6-C7 -103°; C6-C7-C8-N9 -136°; N10-C11-C12-O13 179°; hydrogen bond N14-H···O3 1.87 Å, 0.72
4: H21-N1-C2-O3 -12°; N1-C2-C4-C5 -139°; C4-C5-C6-C7 101°; C6-C7-C8-N9 -175°; N10-C11-C12-O13 179°, 1.31

## C=CC[C@H](C#N)c1ccccc1

1: C1-C2-C3-C4 -116°; C2-C3-C4-C5 -59°; C3-C4-C7-C8 -86°, 0.00
2: C1-C2-C3-C4 115°; C2-C3-C4-C5 62°; C3-C4-C7-C8 103°, 0.21
3: C1-C2-C3-C4 115°; C2-C3-C4-C5 -176°; C3-C4-C7-C8 -99°, 0.24
4: C1-C2-C3-C4 114°; C2-C3-C4-C5 -62°; C3-C4-C7-C8 -84°, 0.41
5: C1-C2-C3-C4 -1°; C2-C3-C4-C5 -66°; C3-C4-C7-C8 92°, 0.96

## C#CCCC[C@H](Cl)C#C

1: C2-C3-C4-C5 -53°; C3-C4-C5-C6 -53°; C4-C5-C6-Cl7 -57°, 0.00
2: C2-C3-C4-C5 53°; C3-C4-C5-C6 55°; C4-C5-C6-Cl7 178°, 0.22
3: C2-C3-C4-C5 63°; C3-C4-C5-C6 -176°; C4-C5-C6-Cl7 -62°, 0.33
4: C2-C3-C4-C5 -63°; C3-C4-C5-C6 178°; C4-C5-C6-Cl7 -176°, 0.38
5: C2-C3-C4-C5 63°; C3-C4-C5-C6 -180°; C4-C5-C6-Cl7 -174°, 0.62

## COC(=O)c1cc(COc2nccs2)c(N)c2ncnnc12

1: C1-O2-C3-O4 -3°; O2-C3-C5-C6 149°; C6-C7-C8-O9 -76°; C7-C8-O9-C10 -87°; C8-O9-C10-N11 -3°; hydrogen bond N16-H···N11 2.03 Å, 0.00
2: C1-O2-C3-O4 3°; O2-C3-C5-C6 -147°; C6-C7-C8-O9 -78°; C7-C8-O9-C10 -88°; C8-O9-C10-N11 -3°; hydrogen bond N16-H···N11 2.02 Å, 0.16
3: C1-O2-C3-O4 -1°; O2-C3-C5-C6 -34°; C6-C7-C8-O9 -75°; C7-C8-O9-C10 -85°; C8-O9-C10-N11 -4°; hydrogen bond N16-H···N11 2.03 Å, 0.98
4: C1-O2-C3-O4 1°; O2-C3-C5-C6 36°; C6-C7-C8-O9 -76°; C7-C8-O9-C10 -86°; C8-O9-C10-N11 -2°; hydrogen bond N16-H···N11 2.04 Å, 1.08
5: C1-O2-C3-O4 -3°; O2-C3-C5-C6 144°; C6-C7-C8-O9 -122°; C7-C8-O9-C10 73°; C8-O9-C10-N11 8°, 1.32

## CC(=O)Oc1ncccc1N

1: C1-C2-O4-C5 175°; C2-O4-C5-N6 -119°; C9-C10-N11-H18 9°; hydrogen bond N11-H···O3 2.12 Å, 0.00
2: C1-C2-O4-C5 -172°; C2-O4-C5-N6 78°; C9-C10-N11-H18 158°, 0.53
3: C1-C2-O4-C5 -171°; C2-O4-C5-N6 94°; C9-C10-N11-H18 -26°, 0.60
4: C1-C2-O4-C5 -12°; C2-O4-C5-N6 -60°; C9-C10-N11-H18 -27°, 1.72

## C=Cc1cnccc1NC(C)=O

1: C1-C2-C3-C4 -139°; C7-C8-N9-C10 4°; C8-N9-C10-C11 -179°, 0.00
2: C1-C2-C3-C4 40°; C7-C8-N9-C10 39°; C8-N9-C10-C11 3°, 2.27
3: C1-C2-C3-C4 151°; C7-C8-N9-C10 -44°; C8-N9-C10-C11 2°, 2.90
4: C1-C2-C3-C4 -30°; C7-C8-N9-C10 116°; C8-N9-C10-C11 6°, 3.15